Conformers of Cc1ccc([C@@H](C#N)CS(C)(=O)=O)cc1, calculated (isolated molecules, atoms numbered as in the SMILES, hydrogens last, machine-learned potential, ±0.4 kJ/mol)

conformer: shape | energy above the lowest (kJ/mol)
1: C4-C5-C6-C7 132°; C5-C6-C9-S10 66°; C6-C9-S10-C11 -85° | 0.00
2: C4-C5-C6-C7 131°; C5-C6-C9-S10 66°; C6-C9-S10-C11 -84° | 0.29
3: C4-C5-C6-C7 150°; C5-C6-C9-S10 161°; C6-C9-S10-C11 78° | 1.38
4: C4-C5-C6-C7 -39°; C5-C6-C9-S10 70°; C6-C9-S10-C11 159° | 9.13